**Conformers (calculated, gas phase, atoms numbered as in the SMILES, hydrogens last, ±0.4 kJ/mol)**

N#C[C@H]1CCN(C2CC2)C1:

conformer	shape	relative energy (kJ/mol)
1	C5-N6-C7-C8 -155°	0.0
2	C5-N6-C7-C8 155°	2.0
3	C5-N6-C7-C8 158°	8.4
4	C5-N6-C7-C8 -23°	14.6
5	C5-N6-C7-C8 73°	14.8

N#C[C@H]1CCN(c2ccccc2)C1:

conformer	shape	relative energy (kJ/mol)
1	C5-N6-C7-C8 160°	0.0
2	C5-N6-C7-C8 -5°	1.4

N#CN1CC[C@H](C(F)(F)F)C1:

conformer	shape	relative energy (kJ/mol)
1	C5-C6-C7-F8 -55°	0.0
2	C5-C6-C7-F8 -57°	1.7

18
N#CN1CC[C@H](C(F)(F)F)C1 conformer 1, 0.0 kJ/mol
N -0.602 -3.757 -0.711
C -0.313 -2.704 -0.314
N 0.049 -1.510 0.171
C -0.936 -0.751 0.950
C -0.148 0.507 1.277
C 0.725 0.748 0.028
C 0.190 1.873 -0.819
F -1.089 1.674 -1.169
F 0.244 3.040 -0.170
F 0.892 2.012 -1.950
C 0.719 -0.582 -0.750
H -1.233 -1.320 1.826
H -1.821 -0.523 0.350
H 0.494 0.325 2.134
H -0.790 1.356 1.503
H 1.735 1.037 0.306
H 1.719 -0.941 -0.976
H 0.163 -0.485 -1.685

18
N#CN1CC[C@H](C(F)(F)F)C1 conformer 2, 1.7 kJ/mol
N 3.782 -0.512 0.875
C 2.698 -0.158 0.648
N 1.467 0.276 0.382
C 0.549 0.592 1.493
C -0.826 0.222 0.940
C -0.638 0.317 -0.574
C -1.697 -0.408 -1.359
F -1.778 -1.702 -1.030
F -2.904 0.130 -1.153
F -1.450 -0.350 -2.673
C 0.759 -0.252 -0.787
H 0.805 0.019 2.382
H 0.620 1.653 1.730
H -1.074 -0.805 1.207
H -1.613 0.874 1.309
H -0.665 1.358 -0.898
H 1.227 0.093 -1.705
H 0.737 -1.345 -0.785

NC(=O)[C@H]1CCN(C2CC2)C1:

conformer	shape	relative energy (kJ/mol)
1	H12-N1-C2-O3 4°; N1-C2-C4-C5 -66°; C6-N7-C8-C9 86°; hydrogen bond N1-H···N7 2.18 Å	0.0
2	H12-N1-C2-O3 2°; N1-C2-C4-C5 148°; C6-N7-C8-C9 -87°	8.9
3	H12-N1-C2-O3 2°; N1-C2-C4-C5 -69°; C6-N7-C8-C9 -75°; hydrogen bond N1-H···N7 2.18 Å	13.7
4	H12-N1-C2-O3 2°; N1-C2-C4-C5 -68°; C6-N7-C8-C9 -48°; hydrogen bond N1-H···N7 2.17 Å	13.8

NC(=O)[C@H]1CCN(CO)C1:

conformer	shape	relative energy (kJ/mol)
1	H11-N1-C2-O3 1°; N1-C2-C4-C5 -69°; C6-N7-C8-O9 -59°; N7-C8-O9-H20 -81°; hydrogen bond N1-H···N7 2.18 Å	0.0
2	H11-N1-C2-O3 4°; N1-C2-C4-C5 -68°; C6-N7-C8-O9 175°; N7-C8-O9-H20 -61°; hydrogen bond N1-H···N7 2.21 Å	1.6
3	H11-N1-C2-O3 177°; N1-C2-C4-C5 -68°; C6-N7-C8-O9 -61°; N7-C8-O9-H20 -178°; hydrogen bond N1-H···N7 2.18 Å	3.4
4	H11-N1-C2-O3 -7°; N1-C2-C4-C5 157°; C6-N7-C8-O9 -172°; N7-C8-O9-H20 54°	7.2
5	H11-N1-C2-O3 175°; N1-C2-C4-C5 -70°; C6-N7-C8-O9 170°; N7-C8-O9-H20 160°; hydrogen bond N1-H···N7 2.18 Å	8.5

NC(=O)[C@H]1CCN(F)C1:

conformer	shape	relative energy (kJ/mol)
1	H10-N1-C2-O3 2°; N1-C2-C4-C5 118°	0.0
2	H10-N1-C2-O3 -5°; N1-C2-C4-C5 -71°	1.5
3	H10-N1-C2-O3 -1°; N1-C2-C4-C5 -74°	7.0
4	H10-N1-C2-O3 171°; N1-C2-C4-C5 44°	9.7
5	H10-N1-C2-O3 179°; N1-C2-C4-C5 156°	11.7

18
NC(=O)[C@H]1CCN(F)C1 conformer 1, 0.0 kJ/mol
N -0.299 2.706 0.543
C -0.433 1.383 0.814
O -0.872 0.976 1.874
C 0.006 0.433 -0.280
C 1.167 -0.472 0.203
C 0.590 -1.892 0.138
N -0.501 -1.865 -0.834
F 0.194 -1.676 -2.095
C -1.123 -0.565 -0.607
H -0.548 3.368 1.255
H 0.083 3.030 -0.323
H 0.298 0.979 -1.175
H 2.022 -0.370 -0.460
H 1.476 -0.219 1.214
H 0.124 -2.170 1.083
H 1.304 -2.659 -0.145
H -1.724 -0.296 -1.469
H -1.764 -0.691 0.265

18
NC(=O)[C@H]1CCN(F)C1 conformer 2, 1.5 kJ/mol
N -0.656 1.470 1.536
C 0.156 1.754 0.486
O 0.711 2.829 0.358
C 0.338 0.637 -0.527
C 1.197 -0.526 0.025
C 0.479 -1.776 -0.484
N -0.946 -1.448 -0.527
F -1.288 -1.337 0.890
C -0.968 -0.056 -0.988
H -0.730 2.153 2.267
H -1.037 0.550 1.670
H 0.831 1.102 -1.376
H 1.202 -0.517 1.113
H 2.226 -0.469 -0.318
H 0.627 -2.669 0.114
H 0.747 -1.998 -1.519
H -1.882 0.418 -0.644
H -1.005 -0.118 -2.075

18
NC(=O)[C@H]1CCN(F)C1 conformer 3, 7.0 kJ/mol
N -1.708 -1.030 -0.881
C -0.896 -1.619 0.033
O -0.956 -2.803 0.308
C 0.130 -0.702 0.678
C 1.284 -0.372 -0.321
C 1.205 1.144 -0.515
N -0.199 1.408 -0.197
F -0.308 2.793 0.104
C -0.419 0.676 1.050
H -2.376 -1.605 -1.360
H -1.608 -0.056 -1.111
H 0.495 -1.231 1.552
H 1.135 -0.898 -1.261
H 2.250 -0.667 0.077
H 1.432 1.478 -1.523
H 1.843 1.675 0.197
H -1.472 0.683 1.315
H 0.168 1.126 1.856

18
NC(=O)[C@H]1CCN(F)C1 conformer 4, 9.7 kJ/mol
N -1.047 2.313 -0.187
C -1.089 1.092 -0.786
O -2.041 0.733 -1.450
C 0.173 0.254 -0.638
C 0.796 0.250 0.777
C 1.110 -1.229 1.019
N 0.088 -1.984 0.294
F -1.117 -1.667 1.034
C -0.080 -1.233 -0.951
H -0.329 2.552 0.468
H -1.877 2.876 -0.221
H 0.881 0.667 -1.358
H 0.073 0.589 1.517
H 1.685 0.873 0.850
H 1.112 -1.528 2.062
H 2.059 -1.517 0.565
H -1.068 -1.412 -1.361
H 0.670 -1.630 -1.634